Bond lengths and angles (computed, isolated molecules, atoms numbered as in the SMILES, hydrogens last):

Fc1ccc(-c2cc(C(F)F)on2)cc1:

| bond | length (Å) |
| --- | --- |
| F1-C2 | 1.341 |
| C2:C3 | 1.382 |
| C3:C4 | 1.390 |
| C4:C5 | 1.394 |
| C5-C6 | 1.467 |
| C6:C7 | 1.428 |
| C7:C8 | 1.350 |
| C8-C9 | 1.490 |
| C9-F10 | 1.352 |
| C9-F11 | 1.354 |
| C8:O12 | 1.340 |
| O12:N13 | 1.389 |
| C5:C14 | 1.398 |
| C14:C15 | 1.386 |
| C15:C2 | 1.385 |
| N13:C6 | 1.314 |

| angle | value (degrees) |
| --- | --- |
| F1-C2-C3 | 118.9 |
| F1-C2-C15 | 118.8 |
| C3-C2-C15 | 122.4 |
| C2-C3-C4 | 118.4 |
| C3-C4-C5 | 120.8 |
| C4-C5-C6 | 120.3 |
| C4-C5-C14 | 119.3 |
| C6-C5-C14 | 120.4 |
| C5-C6-C7 | 128.4 |
| C5-C6-N13 | 120.5 |
| C7-C6-N13 | 111.2 |
| C6-C7-C8 | 103.2 |
| C7-C8-C9 | 132.8 |
| C7-C8-O12 | 111.1 |

Fc1ccc(-c2cc(Cl)no2)cc1:

| bond | length (Å) |
| --- | --- |
| F1-C2 | 1.339 |
| C2:C3 | 1.383 |
| C3:C4 | 1.388 |
| C4:C5 | 1.396 |
| C5-C6 | 1.458 |
| C6:C7 | 1.361 |
| C7:C8 | 1.415 |
| C8-Cl9 | 1.701 |
| C8:N10 | 1.307 |
| N10:O11 | 1.392 |
| C5:C12 | 1.397 |
| C12:C13 | 1.386 |
| C13:C2 | 1.384 |
| O11:C6 | 1.348 |

| angle | value (degrees) |
| --- | --- |
| F1-C2-C3 | 118.9 |
| F1-C2-C13 | 118.7 |
| C3-C2-C13 | 122.4 |
| C2-C3-C4 | 118.6 |
| C3-C4-C5 | 120.4 |
| C4-C5-C6 | 120.5 |
| C4-C5-C12 | 119.5 |
| C6-C5-C12 | 120.0 |
| C5-C6-C7 | 133.4 |
| C5-C6-O11 | 117.0 |
| C7-C6-O11 | 109.6 |
| C6-C7-C8 | 102.9 |
| C7-C8-Cl9 | 126.6 |
| C7-C8-N10 | 113.4 |